Computed isomers (gas phase, 298.15 K, ±0.9 kJ/mol):

C6H12N2O2:

isomer,enthalpy above the lowest of these (kJ/mol)
CN(C)[C@@H](O)/C=C\C(N)=O,0.0
CN(C)[C@@H](O)/C=C/C(N)=O,1.8

C7H11BO3S:

isomer,enthalpy above the lowest of these (kJ/mol)
C[S@@](=O)/C=C/C=C/C=C/B(O)O,0.0
C[S@@](=O)/C=C/C=C/C=C\B(O)O,11.5
C[S@@](=O)/C=C/C=C\C=C/B(O)O,12.8
C[S@@](=O)/C=C/C=C\C=C\B(O)O,13.4

C6H12O4S:

isomer,enthalpy above the lowest of these (kJ/mol)
COC(=O)[C@@H](CO)C[S@@](C)=O,0.0
COC(=O)[C@@H](CO)C[S@](C)=O,1.9

C14H12N2O2:

isomer,enthalpy above the lowest of these (kJ/mol)
O/N=C/c1cccc(/C=N/c2ccc(O)cc2)c1,0.0
O/N=C\c1cccc(/C=N/c2ccc(O)cc2)c1,9.3
O/N=C/c1cccc(/C=N\c2ccc(O)cc2)c1,21.2
O/N=C\c1cccc(/C=N\c2ccc(O)cc2)c1,29.9

C6H9BrOS:

isomer,enthalpy above the lowest of these (kJ/mol)
C=C(CO/C=C\Br)SC,0.0
C=C(CO/C=C/Br)SC,4.3

C17H24F2N2:

isomer,enthalpy above the lowest of these (kJ/mol)
FC(F)c1cccc(CN[C@@H]2CC[C@H]3CCCNC[C@H]32)c1,0.0
FC(F)c1cccc(CN[C@@H]2CC[C@@H]3CCCNC[C@H]32)c1,1.1
FC(F)c1cccc(CN[C@@H]2CC[C@@H]3CCCNC[C@@H]32)c1,1.4
FC(F)c1cccc(CN[C@@H]2CC[C@H]3CCCNC[C@@H]32)c1,6.7

C12H21NS:

isomer,enthalpy above the lowest of these (kJ/mol)
C1CN[C@@H]2CCC[C@]23CCC[C@@H]3SC1,0.0
C1CN[C@@H]2CCC[C@@]23CCC[C@@H]3SC1,1.1
C1CN[C@@H]2CCC[C@@]23CCC[C@H]3SC1,1.6
C1CN[C@@H]2CCC[C@]23CCC[C@H]3SC1,7.8

C11H19P:

isomer,enthalpy above the lowest of these (kJ/mol)
CC(C)/C=C/C=C/C=C/P(C)C,0.0
CC(C)/C=C/C=C/C=C\P(C)C,3.5
CC(C)/C=C/C=C\C=C\P(C)C,6.0
CC(C)/C=C/C=C\C=C/P(C)C,10.8